**Conformers, computed (gas phase, atoms numbered as in the SMILES, hydrogens last, machine-learned potential, ±0.1 kcal/mol)**

C=C/C=C(/SC)C(=O)c1ccc(C)cc1

conformer	shape	ΔE (kcal/mol)
1	C1-C2-C3-C4 -178°; C3-C4-S5-C6 145°; C3-C4-C7-O8 -71°; C4-C7-C9-C10 -14°	0.00
2	C1-C2-C3-C4 -177°; C3-C4-S5-C6 146°; C3-C4-C7-O8 -77°; C4-C7-C9-C10 -11°	0.03
3	C1-C2-C3-C4 178°; C3-C4-S5-C6 -145°; C3-C4-C7-O8 82°; C4-C7-C9-C10 -174°	0.09
4	C1-C2-C3-C4 178°; C3-C4-S5-C6 -144°; C3-C4-C7-O8 85°; C4-C7-C9-C10 -174°	0.10
5	C1-C2-C3-C4 179°; C3-C4-S5-C6 -139°; C3-C4-C7-O8 91°; C4-C7-C9-C10 3°	0.16

C=C/C=C(\SC)C(=O)c1ccc(C)cc1

conformer	shape	ΔE (kcal/mol)
1	C1-C2-C3-C4 174°; C3-C4-S5-C6 149°; C3-C4-C7-O8 143°; C4-C7-C9-C10 -31°	0.00
2	C1-C2-C3-C4 176°; C3-C4-S5-C6 148°; C3-C4-C7-O8 144°; C4-C7-C9-C10 152°	0.03
3	C1-C2-C3-C4 176°; C3-C4-S5-C6 141°; C3-C4-C7-O8 -47°; C4-C7-C9-C10 159°	0.50
4	C1-C2-C3-C4 -175°; C3-C4-S5-C6 -142°; C3-C4-C7-O8 46°; C4-C7-C9-C10 -158°	0.50
5	C1-C2-C3-C4 -175°; C3-C4-S5-C6 -143°; C3-C4-C7-O8 50°; C4-C7-C9-C10 -160°	0.52

C=CO[C@@H](/C=C\C=O)CCO

conformer	shape	ΔE (kcal/mol)
1	C1-C2-O3-C4 -165°; C2-O3-C4-C5 72°; O3-C4-C5-C6 -153°; C5-C6-C7-O8 -11°; O3-C4-C9-C10 57°	0.00
2	C1-C2-O3-C4 -1°; C2-O3-C4-C5 75°; O3-C4-C5-C6 -158°; C5-C6-C7-O8 -10°; O3-C4-C9-C10 58°	0.39
3	C1-C2-O3-C4 -3°; C2-O3-C4-C5 72°; O3-C4-C5-C6 34°; C5-C6-C7-O8 -177°; O3-C4-C9-C10 59°	1.05
4	C1-C2-O3-C4 -5°; C2-O3-C4-C5 75°; O3-C4-C5-C6 31°; C5-C6-C7-O8 180°; O3-C4-C9-C10 67°	1.51